**Bond lengths and angles, calculated (isolated molecules, atoms numbered as in the SMILES, hydrogens last)**

Cc1ccc(B(O)O)cc1C(=O)NCc1ccnnn1

bond     length (Å)
C1-C2    1.502
C2:C3    1.393
C3:C4    1.390
C4:C5    1.396
C5-B6    1.563
B6-O7    1.366
B6-O8    1.362
C5:C9    1.398
C9:C10   1.393
C10-C11  1.494
C11=O12  1.223
C11-N13  1.362
N13-C14  1.448
C14-C15  1.505
C15:C16  1.383
C16:C17  1.380
C17:N18  1.337
N18:N19  1.321
N19:N20  1.321
C10:C2   1.405
N20:C15  1.339
C1-H21   1.089
C1-H22   1.088
C1-H23   1.088
C3-H24   1.082
C4-H25   1.084
O7-H26   0.956
O8-H27   0.959
C9-H28   1.082
N13-H29  1.005
C14-H30  1.087
C14-H31  1.088
C16-H32  1.079
C17-H33  1.081

angle       value (degrees)
C1-C2-C3    119.7
C1-C2-C10   122.6
C3-C2-C10   117.6
C2-C3-C4    121.6
C3-C4-C5    121.3
C4-C5-B6    123.3
C4-C5-C9    117.1
B6-C5-C9    119.6
C5-B6-O7    124.3
C5-B6-O8    117.9
O7-B6-O8    117.7
C5-C9-C10   122.0
C9-C10-C11  119.4
C9-C10-C2   120.4

Cc1ccc(B(O)O)cc1NC(=O)Nc1nc[nH]n1

bond     length (Å)
C1-C2    1.502
C2:C3    1.391
C3:C4    1.389
C4:C5    1.396
C5-B6    1.563
B6-O7    1.366
B6-O8    1.363
C5:C9    1.398
C9:C10   1.394
C10-N11  1.408
N11-C12  1.360
C12=O13  1.216
C12-N14  1.395
N14-C15  1.371
C15:N16  1.361
N16:C17  1.317
C17:N18  1.337
N18:N19  1.360
C10:C2   1.405
N19:C15  1.324
C1-H20   1.092
C1-H21   1.087
C1-H22   1.092
C3-H23   1.082
C4-H24   1.081
O7-H25   0.958
O8-H26   0.959
C9-H27   1.078
N11-H28  1.011
N14-H29  1.006
C17-H30  1.076
N18-H31  1.003

angle       value (degrees)
C1-C2-C3    120.6
C1-C2-C10   121.0
C3-C2-C10   118.4
C2-C3-C4    121.6
C3-C4-C5    120.2
C4-C5-B6    120.4
C4-C5-C9    118.6
B6-C5-C9    121.0
C5-B6-O7    124.0
C5-B6-O8    118.4
O7-B6-O8    117.6
C5-C9-C10   121.1
C9-C10-N11  123.1
C9-C10-C2   120.1

Cc1ccc(B(O)OC(=O)Oc2cc[nH]c2)nc1

bond     length (Å)
C1-C2    1.500
C2:C3    1.391
C3:C4    1.387
C4:C5    1.397
C5-B6    1.562
B6-O7    1.344
B6-O8    1.402
O8-C9    1.330
C9=O10   1.209
C9-O11   1.325
O11-C12  1.384
C12:C13  1.414
C13:C14  1.372
C14:N15  1.365
N15:C16  1.372
C5:N17   1.348
N17:C18  1.330
C18:C2   1.397
C16:C12  1.374
C1-H19   1.089
C1-H20   1.090
C1-H21   1.088
C3-H22   1.083
C4-H23   1.081
O7-H24   0.969
C13-H25  1.075
C14-H26  1.074
N15-H27  1.001
C16-H28  1.070
C18-H29  1.085

angle      value (degrees)
C1-C2-C3   121.9
C1-C2-C18  121.1
C3-C2-C18  117.0
C2-C3-C4   119.2
C3-C4-C5   119.6
C4-C5-B6   120.0
C4-C5-N17  121.7
B6-C5-N17  118.4
C5-B6-O7   120.0
C5-B6-O8   117.1
O7-B6-O8   123.0
B6-O8-C9   122.5
O8-C9-O10  126.3
O8-C9-O11  108.0

Cc1ccc(B(O)O[Si](C)(C)C)cn1

bond     length (Å)
C1-C2    1.498
C2:C3    1.395
C3:C4    1.385
C4:C5    1.397
C5-B6    1.566
B6-O7    1.370
B6-O8    1.353
O8-Si9   1.662
Si9-C10  1.856
Si9-C11  1.858
Si9-C12  1.858
C5:C13   1.396
C13:N14  1.333
N14:C2   1.340
C1-H15   1.089
C1-H16   1.088
C1-H17   1.088
C3-H18   1.081
C4-H19   1.082
O7-H20   0.957
C10-H21  1.090
C10-H22  1.091
C10-H23  1.090
C11-H24  1.091
C11-H25  1.090
C11-H26  1.091
C12-H27  1.090
C12-H28  1.091
C12-H29  1.091
C13-H30  1.086

angle       value (degrees)
C1-C2-C3    121.7
C1-C2-N14   116.3
C3-C2-N14   122.0
C2-C3-C4    119.3
C3-C4-C5    119.9
C4-C5-B6    120.6
C4-C5-C13   115.9
B6-C5-C13   123.5
C5-B6-O7    123.0
C5-B6-O8    118.8
O7-B6-O8    118.2
B6-O8-Si9   132.3
O8-Si9-C10  105.3
O8-Si9-C11  109.3

Cc1ccc(Br)c2[nH]c(N(C)[C@@]3(S)CC[C@@H](Cl)C[C@H]3N)nc12

bond      length (Å)
C1-C2     1.497
C2:C3     1.390
C3:C4     1.404
C4:C5     1.384
C5-Br6    1.888
C5:C7     1.385
C7:N8     1.374
N8:C9     1.364
C9-N10    1.395
N10-C11   1.470
N10-C12   1.468
C12-S13   1.854
C12-C14   1.543
C14-C15   1.532
C15-C16   1.519
C16-Cl17  1.791
C16-C18   1.518
C18-C19   1.524
C19-N20   1.462
C9:N21    1.318
N21:C22   1.383
C22:C2    1.398
C22:C7    1.402
C19-C12   1.562
C1-H23    1.090
C1-H24    1.088
C1-H25    1.090
C3-H26    1.082
C4-H27    1.080
N8-H28    1.031
C11-H29   1.082
C11-H30   1.084
C11-H31   1.093
S13-H32   1.341
C14-H33   1.091
C14-H34   1.086
C15-H35   1.090
C15-H36   1.089
C16-H37   1.090
C18-H38   1.091
C18-H39   1.090
C19-H40   1.094
N20-H41   1.013
N20-H42   1.012

angle      value (degrees)
C1-C2-C3   122.9
C1-C2-C22  120.8
C3-C2-C22  116.3
C2-C3-C4   122.8
C3-C4-C5   120.0
C4-C5-Br6  122.0
C4-C5-C7   118.1
Br6-C5-C7  119.9
C5-C7-N8   132.5
C5-C7-C22  121.7
N8-C7-C22  105.8
C7-N8-C9   106.4
N8-C9-N10  123.1
N8-C9-N21  113.4

Cc1ccc(Br)c2[nH]c(N(C)[C@@]3(S)CC[C@H](Cl)C[C@H]3N)nc12

bond      length (Å)
C1-C2     1.497
C2:C3     1.388
C3:C4     1.406
C4:C5     1.381
C5-Br6    1.885
C5:C7     1.388
C7:N8     1.370
N8:C9     1.366
C9-N10    1.403
N10-C11   1.467
N10-C12   1.469
C12-S13   1.862
C12-C14   1.534
C14-C15   1.526
C15-C16   1.513
C16-Cl17  1.792
C16-C18   1.515
C18-C19   1.530
C19-N20   1.474
C9:N21    1.313
N21:C22   1.387
C22:C2    1.400
C22:C7    1.404
C19-C12   1.548
C1-H23    1.090
C1-H24    1.088
C1-H25    1.089
C3-H26    1.082
C4-H27    1.080
N8-H28    1.018
C11-H29   1.086
C11-H30   1.085
C11-H31   1.091
S13-H32   1.342
C14-H33   1.094
C14-H34   1.087
C15-H35   1.089
C15-H36   1.092
C16-H37   1.090
C18-H38   1.090
C18-H39   1.091
C19-H40   1.092
N20-H41   1.011
N20-H42   1.011

angle      value (degrees)
C1-C2-C3   123.0
C1-C2-C22  120.7
C3-C2-C22  116.3
C2-C3-C4   122.8
C3-C4-C5   120.3
C4-C5-Br6  122.2
C4-C5-C7   117.9
Br6-C5-C7  119.9
C5-C7-N8   132.9
C5-C7-C22  121.6
N8-C7-C22  105.6
C7-N8-C9   106.4
N8-C9-N10  120.9
N8-C9-N21  113.7